A relaxed molecule: calculated positions (bohr); atoms in no particular order

atom x y z
C1 0.182 -2.554 -0.932
O2 1.578 4.213 2.552
C3 0.120 0.174 0.034
H4 6.937 3.087 0.073
H5 -0.647 -2.675 -2.818
O6 2.599 1.174 -0.240
C7 -1.715 1.879 -1.425
N8 -3.846 -3.978 0.955
C9 5.471 4.520 0.218
H10 2.162 -3.087 -1.115
H11 5.203 5.347 -1.644
C12 -1.108 -4.420 0.831
H13 -0.350 -4.176 2.733
C14 3.018 3.362 1.015
H15 -4.604 -4.951 2.414
N16 -4.168 1.268 -1.071
H17 -4.674 -4.659 -0.632
H18 -0.650 -6.346 0.233
H19 6.006 5.980 1.552
H20 -4.631 -0.261 -0.025
H21 -5.484 2.288 -1.975
O22 -0.984 3.593 -2.764
H23 -0.415 0.225 2.026

SMILES: CC(=O)O[C@H](CCN)C(N)=O